Computed reaction thermochemistry (isolated molecules, 298.15 K, ±3 kJ/mol)

{"reaction": "COc1ccc(C=CS)cc1 + O (water) ⇌ COc1ccc(C(O)CS)cc1", "type": "addition of water to the C=C bond", "delta_h_kj_per_mol": -36, "gibbs_energy_of_reaction_kj_per_mol": 15}
{"reaction": "COc1ccc(C=CS)cc1 + ClCl (chlorine) ⇌ COc1ccc(C=CS)cc1Cl + Cl (hydrogen chloride)", "type": "chlorination of the aromatic ring", "delta_h_kj_per_mol": -116, "gibbs_energy_of_reaction_kj_per_mol": -114}
{"reaction": "C#Cc1c[nH]c2cc(Br)ccc12 + [H][H] (hydrogen) ⇌ C=Cc1c[nH]c2cc(Br)ccc12", "type": "hydrogenation of the C#C bond to C=C", "delta_h_kj_per_mol": -168, "gibbs_energy_of_reaction_kj_per_mol": -131}
{"reaction": "C#Cc1c[nH]c2cc(Br)ccc12 + O[N+](=O)[O-] (nitric acid) ⇌ C#Cc1c[nH]c2cc(Br)cc([N+](=O)[O-])c12 + O (water)", "type": "nitration of the aromatic ring with nitric acid", "delta_h_kj_per_mol": -103, "gibbs_energy_of_reaction_kj_per_mol": -96}
{"reaction": "C#CNC(=O)Nc1ccc(C)cc1 + [H][H] (hydrogen) ⇌ C=CNC(=O)Nc1ccc(C)cc1", "type": "hydrogenation of the C#C bond to C=C", "delta_h_kj_per_mol": -194, "gibbs_energy_of_reaction_kj_per_mol": -157}
{"reaction": "C#CNC(=O)Nc1ccc(C)cc1 + ClCl (chlorine) ⇌ C#CNC(=O)Nc1ccc(CCl)cc1 + Cl (hydrogen chloride)", "type": "chlorination of a saturated carbon", "delta_h_kj_per_mol": -115, "gibbs_energy_of_reaction_kj_per_mol": -110}
{"reaction": "COC(CC(F)(F)F)(OC)[N+](=O)[O-] + ClCl (chlorine) ⇌ COC(OC)(C(Cl)C(F)(F)F)[N+](=O)[O-] + Cl (hydrogen chloride)", "type": "chlorination of a saturated carbon", "delta_h_kj_per_mol": -87, "gibbs_energy_of_reaction_kj_per_mol": -82}
{"reaction": "COC(CC(F)(F)F)(OC)[N+](=O)[O-] + 3 [H][H] (hydrogen) ⇌ COC(N)(CC(F)(F)F)OC + 2 O (water)", "type": "reduction of the nitro group with hydrogen", "delta_h_kj_per_mol": -474, "gibbs_energy_of_reaction_kj_per_mol": -459}
{"reaction": "CC(=O)CCC(=O)C(=O)Cc1ccncc1 + [H][H] (hydrogen) ⇌ CC(O)CCC(=O)C(=O)Cc1ccncc1", "type": "hydrogenation of the C=O bond", "delta_h_kj_per_mol": -56, "gibbs_energy_of_reaction_kj_per_mol": -15}
{"reaction": "CC(=O)CCC(=O)C(=O)Cc1ccncc1 + NO (hydroxylamine) ⇌ CC(=O)CCC(=NO)C(=O)Cc1ccncc1 + O (water)", "type": "oxime formation", "delta_h_kj_per_mol": -54, "gibbs_energy_of_reaction_kj_per_mol": -48}
{"reaction": "CC(=O)CCCC(=O)O + CO (methanol) ⇌ COC(C)(O)CCCC(=O)O", "type": "addition of methanol to the carbonyl group", "delta_h_kj_per_mol": -32, "gibbs_energy_of_reaction_kj_per_mol": 26}
{"reaction": "CC(=O)CCCC(=O)O + C (methane) ⇌ CCCCC(C)=O + O=CO (formic acid)", "type": "exchange of groups with methane", "delta_h_kj_per_mol": 45, "gibbs_energy_of_reaction_kj_per_mol": 36}
{"reaction": "CCCS(=O)(=O)NCNC(C)=O + C (methane) ⇌ CC (ethane) + CCS(=O)(=O)NCNC(C)=O", "type": "exchange of groups with methane", "delta_h_kj_per_mol": 11, "gibbs_energy_of_reaction_kj_per_mol": 7}
{"reaction": "CCCS(=O)(=O)NCNC(C)=O + C (methane) ⇌ CC (ethane) + CCCS(=O)(=O)NCNC=O", "type": "exchange of groups with methane", "delta_h_kj_per_mol": 41, "gibbs_energy_of_reaction_kj_per_mol": 39}
{"reaction": "O=C(C(=O)C1CCC1)c1ccncc1 + NO (hydroxylamine) ⇌ O=C(C(=NO)c1ccncc1)C1CCC1 + O (water)", "type": "oxime formation", "delta_h_kj_per_mol": -56, "gibbs_energy_of_reaction_kj_per_mol": -48}
{"reaction": "O=C(C(=O)C1CCC1)c1ccncc1 + C (methane) ⇌ Cc1ccncc1 + O=CC(=O)C1CCC1", "type": "exchange of groups with methane", "delta_h_kj_per_mol": 30, "gibbs_energy_of_reaction_kj_per_mol": 16}
{"reaction": "O=c1cc(-c2ccc(F)cc2)cc[nH]1 + ClCl (chlorine) ⇌ O=c1cc(-c2ccc(F)cc2Cl)cc[nH]1 + Cl (hydrogen chloride)", "type": "chlorination of the aromatic ring", "delta_h_kj_per_mol": -112, "gibbs_energy_of_reaction_kj_per_mol": -110}
{"reaction": "O=c1cc(-c2ccc(F)cc2)cc[nH]1 + O[N+](=O)[O-] (nitric acid) ⇌ O=c1cc(-c2ccc(F)cc2)c([N+](=O)[O-])c[nH]1 + O (water)", "type": "nitration of the aromatic ring with nitric acid", "delta_h_kj_per_mol": -101, "gibbs_energy_of_reaction_kj_per_mol": -94}
{"reaction": "CC(C)(C)c1ccc(Cc2ccccc2)s1 + O[N+](=O)[O-] (nitric acid) ⇌ CC(C)(C)c1sc(Cc2ccccc2)cc1[N+](=O)[O-] + O (water)", "type": "nitration of the aromatic ring with nitric acid", "delta_h_kj_per_mol": -110, "gibbs_energy_of_reaction_kj_per_mol": -101}
{"reaction": "CC(C)(C)c1ccc(Cc2ccccc2)s1 + ClCl (chlorine) ⇌ CC(C)(CCl)c1ccc(Cc2ccccc2)s1 + Cl (hydrogen chloride)", "type": "chlorination of a saturated carbon", "delta_h_kj_per_mol": -120, "gibbs_energy_of_reaction_kj_per_mol": -117}
{"reaction": "C1CCC23OCCCNC2C3OC1 + ClCl (chlorine) ⇌ ClC1CNC2C3OCCCCC23OC1 + Cl (hydrogen chloride)", "type": "chlorination of a saturated carbon", "delta_h_kj_per_mol": -132, "gibbs_energy_of_reaction_kj_per_mol": -130}
{"reaction": "C1CCC23OCCCNC2C3OC1 + ClCl (chlorine) ⇌ ClC1CCOC2C3NCCCOC32C1 + Cl (hydrogen chloride)", "type": "chlorination of a saturated carbon", "delta_h_kj_per_mol": -149, "gibbs_energy_of_reaction_kj_per_mol": -146}
{"reaction": "Nc1ccc(C=[O+][O-])cc1 + C (methane) ⇌ C=[O+][O-] + Cc1ccc(N)cc1", "type": "exchange of groups with methane", "delta_h_kj_per_mol": 73, "gibbs_energy_of_reaction_kj_per_mol": 61}
{"reaction": "Nc1ccc(C=[O+][O-])cc1 + O[N+](=O)[O-] (nitric acid) ⇌ Nc1ccc(C=[O+][O-])c([N+](=O)[O-])c1 + O (water)", "type": "nitration of the aromatic ring with nitric acid", "delta_h_kj_per_mol": -100, "gibbs_energy_of_reaction_kj_per_mol": -95}